Proton affinities (calculated, isolated molecules, 298.15 K, from a machine-learned potential, ±2 kJ/mol)

COC(C)CCC(F)(F)F

| ion formed | atom | proton affinity (kJ/mol) |
| --- | --- | --- |
| C[OH+]C(C)CCC(F)(F)F | O | 826 |

O=C(NC#Cc1nnco1)NC1CCCCNCC1

| ion formed | atom | proton affinity (kJ/mol) |
| --- | --- | --- |
| O=C(NC#Cc1nnco1)NC1CCCC[NH2+]CC1 | N | 985 |
| O=C(NC#Cc1[nH+]nco1)NC1CCCCNCC1 | N | 902 |
| O=C(NC#Cc1n[nH+]co1)NC1CCCCNCC1 | N | 873 |